Conformers (calculated, gas phase, atoms numbered as in the SMILES, hydrogens last, ±0.4 kJ/mol)

**COc1ccc(/C(CS)=N\O)cc1**

conformer,shape,energy above the lowest (kJ/mol)
1,C1-O2-C3-C4 -179°; C5-C6-C7-C8 42°; C6-C7-C8-S9 64°; C7-C8-S9-H21 -64°; C7-N10-O11-H22 177°,0.0
2,C1-O2-C3-C4 -179°; C5-C6-C7-C8 -130°; C6-C7-C8-S9 71°; C7-C8-S9-H21 64°; C7-N10-O11-H22 176°,1.1
3,C1-O2-C3-C4 -2°; C5-C6-C7-C8 -35°; C6-C7-C8-S9 88°; C7-C8-S9-H21 57°; C7-N10-O11-H22 -177°,1.6
4,C1-O2-C3-C4 1°; C5-C6-C7-C8 140°; C6-C7-C8-S9 88°; C7-C8-S9-H21 56°; C7-N10-O11-H22 -177°,1.8

**CO/C(C)=N/CC(=O)O**

conformer,shape,energy above the lowest (kJ/mol)
1,C1-O2-C3-C4 -180°; C3-N5-C6-C7 180°; N5-C6-C7-O8 180°; C6-C7-O9-H18 0°; hydrogen bond O9-H···N5 1.90 Å,0.0
2,C1-O2-C3-C4 177°; C3-N5-C6-C7 -81°; N5-C6-C7-O8 21°; C6-C7-O9-H18 -177°,6.8
3,C1-O2-C3-C4 -180°; C3-N5-C6-C7 -97°; N5-C6-C7-O8 -140°; C6-C7-O9-H18 179°,11.9
4,C1-O2-C3-C4 -180°; C3-N5-C6-C7 180°; N5-C6-C7-O8 0°; C6-C7-O9-H18 180°,14.3

**CO/C(C)=N\CC(=O)O**

conformer,shape,energy above the lowest (kJ/mol)
1,C1-O2-C3-C4 0°; C3-N5-C6-C7 180°; N5-C6-C7-O8 180°; C6-C7-O9-H18 0°; hydrogen bond O9-H···N5 1.90 Å,0.0
2,C1-O2-C3-C4 -25°; C3-N5-C6-C7 -70°; N5-C6-C7-O8 7°; C6-C7-O9-H18 -180°,8.5
3,C1-O2-C3-C4 4°; C3-N5-C6-C7 66°; N5-C6-C7-O8 -164°; C6-C7-O9-H18 177°,14.2

**CP(C)c1c(NS(=O)(=O)c2n[nH]cc2Br)sc2c3c(ccc12)OC3**

conformer,shape,energy above the lowest (kJ/mol)
1,C1-P2-C4-C5 131°; C4-C5-N6-S7 129°; C5-N6-S7-O8 -168°; N6-S7-C10-N11 104°,0.0
2,C1-P2-C4-C5 3°; C4-C5-N6-S7 90°; C5-N6-S7-O8 169°; N6-S7-C10-N11 87°,5.5
3,C1-P2-C4-C5 101°; C4-C5-N6-S7 -93°; C5-N6-S7-O8 51°; N6-S7-C10-N11 116°,7.0
4,C1-P2-C4-C5 -120°; C4-C5-N6-S7 100°; C5-N6-S7-O8 -164°; N6-S7-C10-N11 -123°,14.9
5,C1-P2-C4-C5 133°; C4-C5-N6-S7 110°; C5-N6-S7-O8 -26°; N6-S7-C10-N11 70°,17.2

**CC[C@@H]1C[C@@H](C(F)(F)F)CO1**

conformer,shape,energy above the lowest (kJ/mol)
1,C1-C2-C3-C4 -179°; C4-C5-C6-F7 54°,0.0
2,C1-C2-C3-C4 -65°; C4-C5-C6-F7 173°,0.9
3,C1-C2-C3-C4 58°; C4-C5-C6-F7 -64°,5.8

**CC[C@@H]1C[C@H](C(F)(F)F)CO1**

conformer,shape,energy above the lowest (kJ/mol)
1,C1-C2-C3-C4 178°; C4-C5-C6-F7 180°,0.0
2,C1-C2-C3-C4 -64°; C4-C5-C6-F7 -60°,0.9
3,C1-C2-C3-C4 61°; C4-C5-C6-F7 -55°,6.9